**Conformers, calculated (isolated molecules, atoms numbered as in the SMILES, hydrogens last, machine-learned potential, ±0.1 kcal/mol)**

**C#Cc1nnncc1/C=N/O**

conformer: shape, ΔE (kcal/mol)
1: C7-C8-C9-N10 0°; C9-N10-O11-H15 -180°, 0.00
2: C7-C8-C9-N10 -180°; C9-N10-O11-H15 -180°, 2.96

**O=C(Cc1cnn[nH]1)n1cnc2c1NCC2**

1: O1-C2-C3-C4 -100°; C2-C3-C4-C5 90°; O1-C2-N9-C10 6°, 0.00
2: O1-C2-C3-C4 -19°; C2-C3-C4-C5 -154°; O1-C2-N9-C10 173°; hydrogen bond N8-H···O1 2.18 Å, 0.81
3: O1-C2-C3-C4 0°; C2-C3-C4-C5 -177°; O1-C2-N9-C10 173°; hydrogen bond N8-H···O1 2.09 Å, 0.90
4: O1-C2-C3-C4 12°; C2-C3-C4-C5 164°; O1-C2-N9-C10 -1°; hydrogen bond N8-H···O1 2.12 Å, 1.54
5: O1-C2-C3-C4 -87°; C2-C3-C4-C5 -134°; O1-C2-N9-C10 -9°, 1.61

**CSCC(=O)Cc1cccs1**

1: C1-S2-C3-C4 -68°; S2-C3-C4-O5 97°; C3-C4-C6-C7 -70°; C4-C6-C7-C8 -64°, 0.00
2: C1-S2-C3-C4 -69°; S2-C3-C4-O5 96°; C3-C4-C6-C7 -75°; C4-C6-C7-C8 -63°, 0.02
3: C1-S2-C3-C4 59°; S2-C3-C4-O5 -121°; C3-C4-C6-C7 -111°; C4-C6-C7-C8 -60°, 0.49
4: C1-S2-C3-C4 64°; S2-C3-C4-O5 -108°; C3-C4-C6-C7 -130°; C4-C6-C7-C8 -92°, 0.55
5: C1-S2-C3-C4 68°; S2-C3-C4-O5 -88°; C3-C4-C6-C7 -51°; C4-C6-C7-C8 94°, 1.44

**NCCOCC=O**

1: H8-N1-C2-C3 -62°; N1-C2-C3-O4 65°; C2-C3-O4-C5 -176°; C3-O4-C5-C6 178°; O4-C5-C6-O7 176°, 0.00
2: H8-N1-C2-C3 63°; N1-C2-C3-O4 62°; C2-C3-O4-C5 -178°; C3-O4-C5-C6 -179°; O4-C5-C6-O7 -177°, 0.34
3: H8-N1-C2-C3 -60°; N1-C2-C3-O4 -63°; C2-C3-O4-C5 171°; C3-O4-C5-C6 -76°; O4-C5-C6-O7 1°, 0.38
4: H8-N1-C2-C3 54°; N1-C2-C3-O4 -62°; C2-C3-O4-C5 179°; C3-O4-C5-C6 74°; O4-C5-C6-O7 -160°, 0.72
5: H8-N1-C2-C3 56°; N1-C2-C3-O4 60°; C2-C3-O4-C5 73°; C3-O4-C5-C6 -99°; O4-C5-C6-O7 2°; hydrogen bond N1-H···O7 2.24 Å, 1.33

**BrC1=CCC[C@H]1C1CCC1**

1: C5-C6-C7-C8 -173°, 0.00
2: C5-C6-C7-C8 -62°, 0.05
3: C5-C6-C7-C8 -62°, 0.09
4: C5-C6-C7-C8 64°, 1.10
5: C5-C6-C7-C8 -61°, 1.37

**O=C/C=C/[C@H](O)[C@H]1CO1**

1: O1-C2-C3-C4 -179°; C3-C4-C5-O6 3°; C4-C5-O6-H14 -164°; C4-C5-C7-C8 88°; hydrogen bond O6-H···O9 2.18 Å, 0.00
2: O1-C2-C3-C4 178°; C3-C4-C5-O6 -137°; C4-C5-O6-H14 -161°; C4-C5-C7-C8 86°; hydrogen bond O6-H···O9 2.17 Å, 0.40
3: O1-C2-C3-C4 -2°; C3-C4-C5-O6 1°; C4-C5-O6-H14 -165°; C4-C5-C7-C8 89°; hydrogen bond O6-H···O9 2.19 Å, 1.35
4: O1-C2-C3-C4 -180°; C3-C4-C5-O6 -1°; C4-C5-O6-H14 178°; C4-C5-C7-C8 -142°, 2.02
5: O1-C2-C3-C4 177°; C3-C4-C5-O6 -119°; C4-C5-O6-H14 -72°; C4-C5-C7-C8 -17°, 2.32